Computed conformers of C=C(C)C1=NNCC1 (gas phase, atoms numbered as in the SMILES, hydrogens last, ±0.4 kJ/mol):

conformer: shape; relative energy (kJ/mol)
1: C1-C2-C4-N5 176°; 0.0
2: C1-C2-C4-N5 -17°; 16.3